Calculated positions (Å), relaxed molecules. Atoms in no particular order

atom,x (Å),y (Å),z (Å)
O1,-1.90,-1.88,0.43
H2,-1.15,0.75,0.98
C3,0.05,2.21,-0.71
C4,0.43,-1.76,-0.02
H5,0.79,-1.58,-1.03
C6,-1.11,0.31,-0.02
C7,-0.96,-1.19,0.16
O8,1.19,-0.43,1.86
H9,0.14,2.57,0.32
C10,1.41,-1.14,0.93
H11,-0.83,2.66,-1.17
O12,-0.01,0.80,-0.74
H13,0.93,2.51,-1.27
H14,-2.06,0.51,-0.53
F15,2.67,-1.51,0.64
H16,0.40,-2.83,0.16

SMILES: COCC(=O)CC(=O)F

---

atom,x (Å),y (Å),z (Å)
H1,-3.22,-0.68,0.06
H2,0.67,0.12,-2.29
H3,0.38,-1.95,-0.03
H4,1.25,0.14,1.82
H5,2.00,-0.75,-1.52
C6,-0.12,1.41,-0.09
H7,-0.88,-1.13,-0.97
H8,-2.49,0.77,0.82
C9,-0.24,-1.06,-0.08
H10,2.35,0.82,0.78
O11,-1.70,-2.60,1.39
S12,-1.32,-1.22,1.34
C13,1.41,0.16,-1.49
N14,1.68,0.08,0.91
N15,2.30,1.30,-1.56
H16,3.04,1.15,-2.24
H17,-3.41,-0.40,1.81
H18,1.80,2.14,-1.84
C19,0.68,0.16,-0.14
O20,-0.68,-0.61,2.47
N21,-0.73,2.40,-0.09
C22,-2.76,-0.27,0.95

SMILES: CS(=O)(=O)C[C@](N)(C#N)CN

---

atom,x (Å),y (Å),z (Å)
C1,0.15,-2.29,-0.62
N2,-0.39,0.50,2.47
O3,-1.43,4.02,0.76
H4,0.48,0.20,2.89
N5,-1.69,2.99,1.35
C6,-0.20,-1.32,0.31
O7,-2.11,2.92,2.50
H8,-1.36,1.96,-0.42
N9,1.35,-2.95,-2.66
O10,2.08,-2.61,-3.58
H11,-0.19,-3.31,-0.53
H12,-0.82,-1.57,1.15
C13,1.08,0.32,-0.91
O14,0.91,-4.08,-2.50
H15,-2.29,1.06,0.83
H16,0.62,1.84,1.14
C17,1.45,-0.64,-1.84
C18,-1.44,1.70,0.63
C19,-0.15,1.07,1.15
C20,0.26,-0.01,0.17
H21,2.08,-0.40,-2.68
C22,0.97,-1.93,-1.68
H23,1.45,1.33,-1.01
H24,-0.81,1.19,3.08

SMILES: N[C@H](C[N+](=O)[O-])c1ccc([N+](=O)[O-])cc1